# Conformers (calculated, isolated molecules, atoms numbered as in the SMILES, hydrogens last, from a machine-learned potential, ±0.4 kJ/mol)

## N#CC[C@H](O)c1ccc(C#N)cc1

conformer,shape,ΔE (kJ/mol)
1,C2-C3-C4-O5 -59°; C3-C4-O5-H17 62°; C3-C4-C6-C7 100°,0.0
2,C2-C3-C4-O5 -174°; C3-C4-O5-H17 -180°; C3-C4-C6-C7 -94°,0.4
3,C2-C3-C4-O5 64°; C3-C4-O5-H17 -177°; C3-C4-C6-C7 -95°,2.9
4,C2-C3-C4-O5 -65°; C3-C4-O5-H17 172°; C3-C4-C6-C7 84°,4.2
5,C2-C3-C4-O5 59°; C3-C4-O5-H17 60°; C3-C4-C6-C7 -83°,8.3

## C#CC/C=C(/c1ccc(OC)cc1)C1CC1

conformer,shape,ΔE (kJ/mol)
1,C2-C3-C4-C5 -113°; C4-C5-C6-C7 149°; C8-C9-O10-C11 0°; C4-C5-C14-C15 128°,0.0
2,C2-C3-C4-C5 -117°; C4-C5-C6-C7 145°; C8-C9-O10-C11 179°; C4-C5-C14-C15 131°,0.1
3,C2-C3-C4-C5 -128°; C4-C5-C6-C7 -145°; C8-C9-O10-C11 -180°; C4-C5-C14-C15 -64°,2.1
4,C2-C3-C4-C5 -117°; C4-C5-C6-C7 -145°; C8-C9-O10-C11 1°; C4-C5-C14-C15 -68°,2.3

## CC(=O)OCC(=O)CCO

conformer,shape,ΔE (kJ/mol)
1,C1-C2-O4-C5 174°; C2-O4-C5-C6 -67°; O4-C5-C6-O7 -15°; C5-C6-C8-C9 -94°; C6-C8-C9-O10 64°; hydrogen bond O10-H···O3 1.97 Å,0.0
2,C1-C2-O4-C5 175°; C2-O4-C5-C6 -70°; O4-C5-C6-O7 -12°; C5-C6-C8-C9 176°; C6-C8-C9-O10 -62°; hydrogen bond O10-H···O7 2.22 Å,5.9
3,C1-C2-O4-C5 174°; C2-O4-C5-C6 -71°; O4-C5-C6-O7 -9°; C5-C6-C8-C9 167°; C6-C8-C9-O10 66°; hydrogen bond O10-H···O7 2.16 Å,6.5
4,C1-C2-O4-C5 174°; C2-O4-C5-C6 -65°; O4-C5-C6-O7 -21°; C5-C6-C8-C9 -72°; C6-C8-C9-O10 -59°; hydrogen bond O10-H···O3 2.04 Å,7.6
5,C1-C2-O4-C5 -177°; C2-O4-C5-C6 -79°; O4-C5-C6-O7 175°; C5-C6-C8-C9 -176°; C6-C8-C9-O10 63°; hydrogen bond O10-H···O7 2.21 Å,8.2

## C#C[C@H]1CCN(C=C)C(=O)C1

conformer,shape,ΔE (kJ/mol)
1,C5-N6-C7-C8 1°,0.0
2,C5-N6-C7-C8 -1°,0.1
3,C5-N6-C7-C8 4°,14.3
4,C5-N6-C7-C8 -5°,17.3
5,C5-N6-C7-C8 -174°,17.4